Calculated tautomers (gas phase, 298.15 K, from a machine-learned potential, ±2 kJ/mol):

{"tautomer_a": "NCc1cccc(C(=O)NCS)c1", "tautomer_b": "NCc1cccc(C(O)=NCS)c1", "delta_h_a_to_b_kj_per_mol": 55.5, "delta_g_a_to_b_kj_per_mol": 56.1, "b_at_equilibrium": "<1"}
{"tautomer_a": "CC(=O)Oc1ccncc1CN", "tautomer_b": "C=C(O)Oc1ccncc1CN", "delta_h_a_to_b_kj_per_mol": 84.3, "delta_g_a_to_b_kj_per_mol": 90.8, "b_at_equilibrium": "<1"}
{"tautomer_a": "Cc1cccc(C(=O)CC(C)C)c1", "tautomer_b": "Cc1cccc(C(O)=CC(C)C)c1", "delta_h_a_to_b_kj_per_mol": 48.5, "delta_g_a_to_b_kj_per_mol": 47.3, "b_at_equilibrium": "<1"}
{"tautomer_a": "CC(=O)OCCCCS(C)(=O)=O", "tautomer_b": "C=C(O)OCCCCS(C)(=O)=O", "delta_h_a_to_b_kj_per_mol": 114.6, "delta_g_a_to_b_kj_per_mol": 115.9, "b_at_equilibrium": "<1"}